**Computed conformers (isolated molecules, atoms numbered as in the SMILES, hydrogens last, ±0.1 kcal/mol)**

NC(=O)[C@]12CCC[C@H]1CC[C@]2(C(F)F)S(=O)(=O)NC1CCCCC1

conformer: shape | energy above the lowest (kcal/mol)
1: H25-N1-C2-O3 163°; N1-C2-C4-C5 -45°; C10-C11-C12-F13 177°; C10-C11-S15-O16 77°; C11-S15-N18-C19 -108°; N18 on C19 equatorial; hydrogen bond N18-H···O3 2.24 Å | 0.00
2: H25-N1-C2-O3 14°; N1-C2-C4-C5 -82°; C10-C11-C12-F13 -69°; C10-C11-S15-O16 -77°; C11-S15-N18-C19 107°; N18 on C19 equatorial; hydrogen bond N1-H···O17 2.21 Å | 2.10
3: H25-N1-C2-O3 164°; N1-C2-C4-C5 -80°; C10-C11-C12-F13 155°; C10-C11-S15-O16 -73°; C11-S15-N18-C19 -102°; N18 on C19 equatorial; hydrogen bond N1-H···O17 2.21 Å | 2.23
4: H25-N1-C2-O3 13°; N1-C2-C4-C5 -48°; C10-C11-C12-F13 -54°; C10-C11-S15-O16 74°; C11-S15-N18-C19 -111°; N18 on C19 equatorial | 2.99
5: H25-N1-C2-O3 17°; N1-C2-C4-C5 -59°; C10-C11-C12-F13 -51°; C10-C11-S15-O16 -164°; C11-S15-N18-C19 -111°; N18 on C19 equatorial | 3.55

NC(=O)[C@]12CCC[C@H]1CC[C@@]2(C(F)F)S(=O)(=O)NC1CCCCC1

1: H25-N1-C2-O3 -167°; N1-C2-C4-C5 -83°; C10-C11-C12-F13 41°; C10-C11-S15-O16 179°; C11-S15-N18-C19 -102°; N18 on C19 equatorial; hydrogen bond N1-H···O16 1.91 Å | 0.00
2: H25-N1-C2-O3 -163°; N1-C2-C4-C5 -84°; C10-C11-C12-F13 34°; C10-C11-S15-O16 -74°; C11-S15-N18-C19 122°; N18 on C19 equatorial; hydrogen bond N1-H···O17 1.89 Å | 1.59
3: H25-N1-C2-O3 14°; N1-C2-C4-C5 -56°; C10-C11-C12-F13 -71°; C10-C11-S15-O16 55°; C11-S15-N18-C19 -156°; N18 on C19 equatorial | 3.38
4: H25-N1-C2-O3 12°; N1-C2-C4-C5 -46°; C10-C11-C12-F13 164°; C10-C11-S15-O16 162°; C11-S15-N18-C19 -109°; hydrogen bond N1-H···O16 1.98 Å | 5.14
5: H25-N1-C2-O3 159°; N1-C2-C4-C5 -46°; C10-C11-C12-F13 165°; C10-C11-S15-O16 169°; C11-S15-N18-C19 -134°; N18 on C19 equatorial; hydrogen bond N1-H···O16 2.03 Å | 5.30